## Electron affinities of radicals (computed, isolated molecules, 298.15 K, machine-learned potential, ±0.6 kcal/mol)

radical                        anion                           electron affinity (kcal/mol)
CP(C)(=O)c1cccc([CH]C#N)c1     CP(C)(=O)c1cccc([CH-]C#N)c1     53.3
CP(C)(=O)c1cccc([CH]C(=O)O)c1  CP(C)(=O)c1cccc([CH-]C(=O)O)c1  56.1
CP(C)(=O)c1cccc(CC([O])=O)c1   CP(C)(=O)c1cccc(CC(=O)[O-])c1   89.2